# Electron affinities of radicals, computed (gas phase, 298.15 K, ±0.03 eV)

radical	anion	electron affinity (eV)
CN(C)C1=Nc2ccc(Cl)cc2[N]1	CN(C)c1nc2ccc(Cl)cc2[n-]1	2.700
CN(C)C1=Nc2ccc(F)cc2[N]1	CN(C)c1nc2ccc(F)cc2[n-]1	2.586
[CH2]S(=O)(=O)c1ccc2nc(N(C)C)[nH]c2c1	[CH2-]S(=O)(=O)c1ccc2nc(N(C)C)[nH]c2c1	2.188
CN(C)C1=Nc2ccc(S(C)(=O)=O)cc2[N]1	CN(C)c1nc2ccc(S(C)(=O)=O)cc2[n-]1	3.087